# Calculated geometry and vibrations (gas phase, Å, at the energy minimum)

## CC(C)(C)[C@@H]1C[C@@H](/C=N\O)C[C@H]1C(=O)Nc1cnn(C(=O)O)n1, C14H21N5O4

Harmonic vibrations (cm^-1): 12, 21, 28, 41, 50, 59, 76, 92, 106, 126, 140, 161, 179, 206, 218, 236, 250, 263, 275, 283, 310, 323, 349, 362, 380, 390, 406, 431, 462, 470, 489, 532, 537, 551, 562, 577, 612, 640, 700, 714, 728, 736, 758, 763, 768, 829, 861, 884, 892, 905, 932, 940, 948, 950, 956, 960, 967, 1006, 1022, 1036, 1039, 1059, 1077, 1100, 1120, 1142, 1155, 1170, 1175, 1202, 1236, 1241, 1258, 1281, 1283, 1287, 1294, 1305, 1322, 1328, 1333, 1346, 1358, 1369, 1379, 1403, 1405, 1407, 1415, 1432, 1469, 1476, 1487, 1490, 1491, 1496, 1506, 1515, 1517, 1519, 1525, 1627, 1706, 1760, 1854, 3024, 3027, 3031, 3039, 3041, 3048, 3060, 3065, 3097, 3101, 3102, 3104, 3107, 3107, 3114, 3117, 3164, 3312, 3632, 3799, 3843
Zero-point energy: 226.9 kcal/mol
Entropy at 298.15 K (vibrations below 60 cm^-1 counted as 60): 665.0 J/(mol K)
Rotational constants (GHz): 0.414, 0.109, 0.096

44
CC(C)(C)[C@@H]1C[C@@H](/C=N\O)C[C@H]1C(=O)Nc1cnn(C(=O)O)n1 C14H21N5O4
C 0.867 -3.643 -1.144
C 0.474 -2.507 -0.198
C 1.001 -2.820 1.202
C -1.053 -2.430 -0.154
C 1.036 -1.183 -0.756
C 2.582 -1.090 -0.794
C 2.959 0.051 0.153
C 4.285 0.671 -0.138
N 5.017 1.327 0.675
O 4.415 1.408 1.944
C 1.787 1.022 -0.015
C 0.578 0.076 0.016
C -0.639 0.735 -0.592
O -0.835 0.814 -1.788
N -1.497 1.291 0.324
C -2.643 1.994 0.001
C -3.232 2.281 -1.257
N -4.330 2.980 -1.043
N -4.383 3.097 0.289
C -5.406 3.773 0.979
O -5.439 3.872 2.167
O -6.295 4.265 0.116
N -3.379 2.513 0.963
H 1.948 -3.768 -1.198
H 0.497 -3.450 -2.152
H 0.440 -4.586 -0.801
H 0.606 -3.780 1.538
H 2.089 -2.888 1.221
H 0.696 -2.070 1.933
H -1.470 -3.387 0.160
H -1.460 -2.186 -1.136
H -1.402 -1.675 0.554
H 0.652 -1.084 -1.773
H 3.071 -2.023 -0.523
H 2.910 -0.840 -1.806
H 2.960 -0.304 1.186
H 4.703 0.598 -1.136
H 5.072 1.896 2.445
H 1.758 1.793 0.753
H 1.844 1.504 -0.994
H 0.369 -0.178 1.058
H -1.294 1.209 1.306
H -2.900 2.014 -2.241
H -6.958 4.710 0.657

## COc1ccc(/C=C\C(=O)OCCCl)cc1, C12H13ClO3

Harmonic vibrations (cm^-1): 14, 25, 50, 56, 92, 100, 123, 142, 183, 206, 241, 264, 289, 313, 338, 404, 413, 444, 459, 526, 540, 611, 660, 696, 715, 760, 766, 794, 808, 820, 839, 842, 867, 945, 955, 1014, 1017, 1031, 1040, 1074, 1080, 1090, 1139, 1182, 1192, 1206, 1210, 1215, 1243, 1280, 1292, 1313, 1333, 1346, 1369, 1413, 1454, 1479, 1481, 1496, 1502, 1507, 1517, 1554, 1612, 1653, 1670, 1769, 3025, 3091, 3094, 3106, 3134, 3153, 3162, 3174, 3180, 3197, 3202, 3222, 3254
Zero-point energy: 144.5 kcal/mol
Entropy at 298.15 K (vibrations below 60 cm^-1 counted as 60): 534.7 J/(mol K)
Rotational constants (GHz): 1.220, 0.145, 0.132

29
COc1ccc(/C=C\C(=O)OCCCl)cc1 C12H13ClO3
C 4.497 3.111 -1.302
O 3.706 2.593 -0.248
C 2.710 1.739 -0.585
C 2.421 1.341 -1.887
C 1.371 0.458 -2.104
C 0.587 -0.044 -1.060
C -0.483 -0.958 -1.449
C -1.482 -1.611 -0.817
C -1.869 -1.624 0.600
O -1.342 -1.077 1.539
O -2.982 -2.387 0.742
C -3.468 -2.518 2.082
C -4.268 -1.293 2.466
Cl -4.977 -1.554 4.079
C 0.902 0.371 0.246
C 1.945 1.246 0.475
H 3.889 3.682 -2.005
H 5.224 3.766 -0.835
H 5.014 2.311 -1.834
H 2.995 1.702 -2.727
H 1.153 0.151 -3.120
H -0.472 -1.150 -2.517
H -2.124 -2.223 -1.433
H -2.637 -2.661 2.769
H -4.102 -3.400 2.075
H -3.635 -0.414 2.523
H -5.084 -1.127 1.771
H 0.322 0.003 1.075
H 2.188 1.566 1.478

## CS(=O)(=O)/C=N/N, C2H6N2O2S

Harmonic vibrations (cm^-1): 57, 155, 176, 200, 314, 334, 366, 414, 443, 495, 542, 673, 736, 872, 912, 976, 979, 1143, 1173, 1249, 1352, 1372, 1380, 1453, 1460, 1653, 1678, 3071, 3094, 3176, 3197, 3493, 3653
Zero-point energy: 60.4 kcal/mol
Entropy at 298.15 K (vibrations below 60 cm^-1 counted as 60): 367.8 J/(mol K)
Rotational constants (GHz): 4.373, 1.418, 1.365

13
CS(=O)(=O)/C=N/N C2H6N2O2S
C 1.525 -0.418 -1.029
S -0.109 0.114 -1.409
O -0.806 -0.955 -2.060
O -0.047 1.401 -2.036
C -0.862 0.348 0.167
N -0.229 0.032 1.222
N -0.825 0.289 2.423
H 2.034 0.357 -0.465
H 1.482 -1.350 -0.474
H 1.993 -0.565 -2.000
H -1.866 0.773 0.124
H -1.837 0.292 2.404
H -0.454 -0.319 3.132

## C[C@@H](NCCl)c1cccc(/C=N/c2cn[nH]c2)c1P(C)C, C15H20ClN4P

Harmonic vibrations (cm^-1): 15, 20, 38, 41, 55, 66, 68, 85, 110, 129, 151, 153, 161, 189, 197, 220, 229, 230, 257, 271, 306, 316, 343, 367, 407, 437, 444, 505, 508, 515, 544, 600, 604, 615, 661, 667, 691, 693, 728, 744, 759, 769, 807, 813, 825, 830, 869, 871, 890, 917, 938, 946, 951, 966, 981, 988, 1012, 1013, 1046, 1060, 1068, 1104, 1130, 1141, 1164, 1187, 1215, 1234, 1253, 1261, 1275, 1290, 1310, 1321, 1322, 1336, 1359, 1388, 1390, 1394, 1407, 1428, 1459, 1466, 1474, 1477, 1482, 1485, 1492, 1498, 1502, 1516, 1522, 1601, 1614, 1623, 1656, 3036, 3038, 3042, 3115, 3118, 3119, 3122, 3125, 3128, 3131, 3134, 3145, 3182, 3197, 3199, 3214, 3252, 3277, 3539, 3693
Zero-point energy: 209.1 kcal/mol
Entropy at 298.15 K (vibrations below 60 cm^-1 counted as 60): 658.1 J/(mol K)
Rotational constants (GHz): 0.577, 0.112, 0.101

41
C[C@@H](NCCl)c1cccc(/C=N/c2cn[nH]c2)c1P(C)C C15H20ClN4P
C -3.586 -0.623 -0.615
C -2.563 -0.705 0.513
N -2.959 -1.723 1.494
C -4.175 -1.520 2.161
Cl -4.292 0.082 3.096
C -1.193 -1.058 -0.024
C -1.025 -2.366 -0.476
C 0.183 -2.793 -1.010
C 1.235 -1.905 -1.104
C 1.095 -0.584 -0.666
C 2.263 0.302 -0.835
N 3.417 -0.183 -1.105
C 4.480 0.704 -1.282
C 4.574 2.117 -1.177
N 5.803 2.543 -1.437
N 6.499 1.423 -1.707
C 5.755 0.301 -1.626
C -0.129 -0.134 -0.107
P -0.134 1.608 0.526
C -1.646 2.394 -0.167
C -0.554 1.405 2.304
H -3.726 -1.601 -1.073
H -4.548 -0.258 -0.255
H -3.234 0.068 -1.378
H -2.523 0.262 1.003
H -2.205 -1.894 2.145
H -5.012 -1.473 1.476
H -4.333 -2.279 2.917
H -1.856 -3.053 -0.394
H 0.295 -3.813 -1.353
H 2.187 -2.203 -1.519
H 2.096 1.370 -0.728
H 3.813 2.834 -0.923
H 7.471 1.502 -1.937
H 6.155 -0.680 -1.808
H -1.599 3.451 0.099
H -2.597 1.996 0.180
H -1.605 2.327 -1.253
H 0.244 0.833 2.776
H -0.560 2.398 2.754
H -1.509 0.927 2.513

## C=C[C@@H](O)C[C@@H](C=C)C(=O)OC, C9H14O3

Harmonic vibrations (cm^-1): 7, 58, 76, 83, 125, 137, 165, 184, 211, 257, 282, 314, 342, 349, 409, 439, 479, 542, 596, 634, 667, 729, 778, 834, 910, 919, 940, 947, 977, 1015, 1019, 1033, 1036, 1046, 1094, 1166, 1178, 1185, 1217, 1227, 1255, 1275, 1304, 1320, 1325, 1359, 1369, 1393, 1443, 1446, 1462, 1479, 1480, 1497, 1508, 1692, 1694, 1770, 3031, 3033, 3049, 3067, 3097, 3142, 3144, 3150, 3161, 3169, 3183, 3237, 3250, 3767
Zero-point energy: 137.5 kcal/mol
Entropy at 298.15 K (vibrations below 60 cm^-1 counted as 60): 482.2 J/(mol K)
Rotational constants (GHz): 1.379, 0.602, 0.469

26
C=C[C@@H](O)C[C@@H](C=C)C(=O)OC C9H14O3
C 1.127 -3.478 1.563
C 0.835 -2.973 0.368
C 0.024 -1.727 0.147
O -0.429 -1.144 1.353
C 0.813 -0.737 -0.711
C 0.117 0.613 -0.920
C -1.338 0.474 -1.273
C -1.821 0.707 -2.491
C 0.318 1.527 0.276
O 1.030 1.299 1.227
O -0.363 2.666 0.135
C -0.204 3.598 1.212
H 0.766 -3.006 2.465
H 1.722 -4.374 1.658
H 1.191 -3.464 -0.532
H -0.884 -2.004 -0.396
H 0.278 -0.587 1.696
H 1.792 -0.569 -0.257
H 0.977 -1.194 -1.688
H 0.611 1.129 -1.749
H -1.994 0.140 -0.479
H -1.181 1.045 -3.295
H -2.869 0.568 -2.715
H 0.839 3.890 1.306
H -0.821 4.449 0.952
H -0.535 3.151 2.146

## C=C[C@@H](O)C[C@H](C=C)C(=O)OC, C9H14O3

Harmonic vibrations (cm^-1): 3, 42, 69, 73, 90, 118, 150, 164, 214, 231, 277, 305, 320, 324, 352, 395, 424, 499, 541, 648, 696, 763, 785, 848, 909, 934, 944, 952, 966, 1020, 1025, 1028, 1048, 1084, 1090, 1139, 1185, 1188, 1197, 1222, 1236, 1290, 1302, 1316, 1325, 1345, 1366, 1381, 1426, 1463, 1468, 1479, 1483, 1496, 1508, 1691, 1693, 1788, 3022, 3041, 3066, 3095, 3118, 3142, 3143, 3148, 3155, 3164, 3181, 3237, 3238, 3838
Zero-point energy: 137.1 kcal/mol
Entropy at 298.15 K (vibrations below 60 cm^-1 counted as 60): 495.4 J/(mol K)
Rotational constants (GHz): 1.418, 0.483, 0.435

26
C=C[C@@H](O)C[C@H](C=C)C(=O)OC C9H14O3
C -3.044 -1.246 2.369
C -1.745 -1.344 2.091
C -0.941 -0.229 1.499
O 0.148 0.117 2.355
C -0.331 -0.632 0.169
C 0.512 0.493 -0.456
C -0.329 1.683 -0.808
C -0.242 2.855 -0.184
C 1.153 -0.066 -1.705
O 0.563 -0.310 -2.728
O 2.463 -0.296 -1.534
C 3.115 -0.869 -2.673
H -3.588 -0.332 2.168
H -3.597 -2.071 2.793
H -1.203 -2.260 2.299
H -1.588 0.642 1.351
H -0.212 0.305 3.224
H 0.299 -1.510 0.330
H -1.128 -0.912 -0.521
H 1.293 0.779 0.245
H -1.041 1.538 -1.614
H 0.466 3.007 0.621
H -0.874 3.687 -0.460
H 3.033 -0.205 -3.529
H 4.151 -0.995 -2.382
H 2.666 -1.827 -2.923